Vibrations of C/C([SiH3])=C/c1ccc(N)cc1, C9H13NSi, calculated (gas phase, harmonic):

Frequencies (harmonic, cm-1): 44, 74, 108, 154, 167, 192, 255, 280, 293, 317, 359, 390, 413, 424, 520, 573, 610, 626, 654, 673, 693, 737, 808, 831, 839, 868, 897, 943, 958, 960, 973, 977, 1014, 1032, 1062, 1091, 1141, 1148, 1198, 1246, 1308, 1321, 1355, 1365, 1413, 1464, 1486, 1499, 1555, 1622, 1654, 1658, 1673, 2227, 2237, 2263, 3020, 3082, 3095, 3105, 3168, 3169, 3184, 3187, 3568, 3671
Zero-point energy: 5.263 eV
Entropy at 298.15 K (vibrations below 60 cm^-1 counted as 60): 445.5 J/(mol K)
Rotational constants (GHz): 2.280, 0.483, 0.418